# Calculated heats of reaction (isolated molecules, 298.15 K, machine-learned potential, ±3 kJ/mol)

| reaction | reaction enthalpy (kJ/mol) | Gibbs energy of reaction (kJ/mol) |
| --- | --- | --- |
| CN(C)C(Cl)CC(O)c1ccco1 → CN(C)C=CC(O)c1ccco1 + hydrogen chloride, Cl | 70.7 | 23.8 |
| CC(=O)Nc1cccc(NCS)c1Cl + hydrogen chloride, Cl → CC(=O)Nc1cccc(NCS)c1 + chlorine, ClCl | 125.2 | 121.8 |
| O=C(Cc1nonc1NO)c1cccc(C(Cl)Oc2ccccc2)n1 + hydrogen chloride, Cl → O=C(Cc1nonc1NO)c1cccc(COc2ccccc2)n1 + chlorine, ClCl | 111.9 | 110.0 |